# Computed conformers (isolated molecules, atoms numbered as in the SMILES, hydrogens last, ±0.1 kcal/mol)

## O=C(/C=C\[C@@H](O)CCl)c1ccccc1

conformer: shape | energy above the lowest (kcal/mol)
- 1: O1-C2-C3-C4 -29°; C3-C4-C5-O6 77°; C4-C5-O6-H18 -69°; C4-C5-C7-Cl8 61°; O1-C2-C9-C10 165°; hydrogen bond O6-H···O1 1.97 Å | 0.00
- 2: O1-C2-C3-C4 24°; C3-C4-C5-O6 152°; C4-C5-O6-H18 174°; C4-C5-C7-Cl8 -177°; O1-C2-C9-C10 -163° | 0.35
- 3: O1-C2-C3-C4 22°; C3-C4-C5-O6 147°; C4-C5-O6-H18 76°; C4-C5-C7-Cl8 -63°; O1-C2-C9-C10 -163° | 0.91
- 4: O1-C2-C3-C4 18°; C3-C4-C5-O6 -57°; C4-C5-O6-H18 58°; C4-C5-C7-Cl8 59°; O1-C2-C9-C10 17°; hydrogen bond O6-H···O1 1.81 Å | 1.27

## O=C(/C=C/[C@@H](O)CF)C(F)(F)F

- 1: O1-C2-C3-C4 1°; C3-C4-C5-O6 -2°; C4-C5-O6-H16 175°; C4-C5-C7-F8 178°; O1-C2-C9-F10 -1° | 0.00
- 2: O1-C2-C3-C4 179°; C3-C4-C5-O6 -3°; C4-C5-O6-H16 175°; C4-C5-C7-F8 178°; O1-C2-C9-F10 1° | 0.61
- 3: O1-C2-C3-C4 0°; C3-C4-C5-O6 4°; C4-C5-O6-H16 74°; C4-C5-C7-F8 -66°; O1-C2-C9-F10 123° | 0.98
- 4: O1-C2-C3-C4 -2°; C3-C4-C5-O6 139°; C4-C5-O6-H16 171°; C4-C5-C7-F8 -176°; O1-C2-C9-F10 -3° | 1.63
- 5: O1-C2-C3-C4 180°; C3-C4-C5-O6 140°; C4-C5-O6-H16 170°; C4-C5-C7-F8 -176°; O1-C2-C9-F10 121° | 1.89

## O=C(/C=C\[C@@H](O)CF)C(F)(F)F

- 1: O1-C2-C3-C4 12°; C3-C4-C5-O6 158°; C4-C5-O6-H16 172°; C4-C5-C7-F8 -174°; O1-C2-C9-F10 121° | 0.00
- 2: O1-C2-C3-C4 -14°; C3-C4-C5-O6 68°; C4-C5-O6-H16 -75°; C4-C5-C7-F8 56°; O1-C2-C9-F10 122°; hydrogen bond O6-H···O1 1.99 Å | 0.63
- 3: O1-C2-C3-C4 13°; C3-C4-C5-O6 157°; C4-C5-O6-H16 172°; C4-C5-C7-F8 -174°; O1-C2-C9-F10 177° | 1.06
- 4: O1-C2-C3-C4 -16°; C3-C4-C5-O6 74°; C4-C5-O6-H16 -73°; C4-C5-C7-F8 -53°; O1-C2-C9-F10 2°; hydrogen bond O6-H···O1 2.07 Å | 1.56
- 5: O1-C2-C3-C4 14°; C3-C4-C5-O6 150°; C4-C5-O6-H16 -67°; C4-C5-C7-F8 -51°; O1-C2-C9-F10 -122° | 2.21